Reaction energies (computed, gas phase, 298.15 K, from a machine-learned potential, ±3 kJ/mol)

| reaction | type | reaction enthalpy (kJ/mol) | ΔG (kJ/mol) |
| --- | --- | --- | --- |
| NC(=O)c1nc2ccc(O)cc2[nH]1 + nitric acid (O[N+](=O)[O-]) -> NC(=O)c1nc2cc([N+](=O)[O-])c(O)cc2[nH]1 + water (O) | nitration of the aromatic ring with nitric acid | -139 | -130 |
| NC(=O)c1nc2ccc(O)cc2[nH]1 + methane (C) -> Cc1nc2ccc(O)cc2[nH]1 + formamide (NC=O) | exchange of groups with methane | 48 | 35 |